## Calculated heats of reaction (isolated molecules, 298.15 K, from a machine-learned potential, ±3 kJ/mol)

| reaction | type | heat of reaction (kJ/mol) |
| --- | --- | --- |
| COS(=O)(=O)OCS(C)=O + ClCl = COS(=O)(=O)OC(Cl)S(C)=O + Cl | chlorination of a saturated carbon | -115.9 |
| COS(=O)(=O)OCS(C)=O + O = COS(=O)(=O)O + CS(=O)CO | hydrolysis of the sulfonate or sulfate | 0.2 |
| O=C(C=CC[N+](=O)[O-])CCl + ClCl = O=C(C=CC[N+](=O)[O-])C(Cl)Cl + Cl | chlorination of a saturated carbon | -105.4 |
| O=C(C=CC[N+](=O)[O-])CCl + Cl = O=C(CCl)CC(Cl)C[N+](=O)[O-] | addition of hydrogen chloride to the C=C bond | -63.3 |
| CC(C)(C)CCCS(C)(=O)=O + ClCl = CC(C)(CCl)CCCS(C)(=O)=O + Cl | chlorination of a saturated carbon | -122.8 |
| CC(C)(C)CCCS(C)(=O)=O + C = CC(C)(C)C + CCCS(C)(=O)=O | exchange of groups with methane | 7.3 |
| CC(C)(CN)CN + ClCl = CC(CN)(CN)CCl + Cl | chlorination of a saturated carbon | -121.3 |
| CC(C)(CN)CN + ClCl = CC(C)(CN)C(N)Cl + Cl | chlorination of a saturated carbon | -144.1 |
| CC(=O)OCC(=O)OCC(C)C + C = CC(=O)OCC(C)C + COC(C)=O | exchange of groups with methane | 8.6 |
| CC(=O)OCC(=O)OCC(C)C + O = CC(=O)O + CC(C)COC(=O)CO | hydrolysis of the C(=O)-O bond | 5.5 |
| COP(OC)OC[N+](=O)[O-] + ClCl = COP(OCCl)OC[N+](=O)[O-] + Cl | chlorination of a saturated carbon | -124.0 |
| COP(OC)OC[N+](=O)[O-] + 3 [H][H] = COP(OC)OCN + 2 O | reduction of the nitro group with hydrogen | -452.5 |
| CN(CCN)N=O + C = CCN + CN(C)N=O | exchange of groups with methane | 19.9 |
| CN(CCN)N=O + ClCl = CN(N=O)C(Cl)CN + Cl | chlorination of a saturated carbon | -126.9 |
| CC1CC(C(=O)O)CO1 + C = CC1COC(C)C1 + O=CO | exchange of groups with methane | 38.8 |
| CC1CC(C(=O)O)CO1 = CC1CCCO1 + O=C=O | loss of carbon dioxide | -22.9 |
| CSN1CCC(NC(C)=O)CC1=O + ClCl = CSN1CC(Cl)C(NC(C)=O)CC1=O + Cl | chlorination of a saturated carbon | -128.5 |
| CSN1CCC(NC(C)=O)CC1=O + O = CC(=O)O + CSN1CCC(N)CC1=O | hydrolysis of the C(=O)-N bond | 21.6 |
| O=C(NCF)NC[N+](=O)[O-] + O = NC[N+](=O)[O-] + O=C(O)NCF | hydrolysis of the C(=O)-N bond | 8.5 |
| O=C(NCF)NC[N+](=O)[O-] + ClCl = O=C(NCF)NC(Cl)[N+](=O)[O-] + Cl | chlorination of a saturated carbon | -98.7 |
| O=C1OCC([N+](=O)[O-])C1Cl + O = O=C1OCC([N+](=O)[O-])C1O + Cl | exchange of chlorine for hydroxyl | 3.0 |
| O=C1OCC([N+](=O)[O-])C1Cl = O=C1C=C([N+](=O)[O-])CO1 + Cl | loss of hydrogen chloride | 38.7 |
| Fc1ccc(-c2ccccc2)s1 + ClCl = Fc1ccc(-c2ccccc2Cl)s1 + Cl | chlorination of the aromatic ring | -115.0 |
| Fc1ccc(-c2ccccc2)s1 + O[N+](=O)[O-] = O=[N+]([O-])c1cccc(-c2ccc(F)s2)c1 + O | nitration of the aromatic ring with nitric acid | -126.6 |